**Conformers, calculated (isolated molecules, atoms numbered as in the SMILES, hydrogens last, ±0.4 kJ/mol)**

**COC(=O)COC(=O)/C=C\F**

conformer: shape, relative energy (kJ/mol)
- 1: C1-O2-C3-O4 0°; O2-C3-C5-O6 173°; C3-C5-O6-C7 -73°; C5-O6-C7-O8 -4°; O6-C7-C9-C10 175°, 0.0
- 2: C1-O2-C3-O4 -1°; O2-C3-C5-O6 -177°; C3-C5-O6-C7 73°; C5-O6-C7-O8 5°; O6-C7-C9-C10 -2°, 0.4
- 3: C1-O2-C3-O4 0°; O2-C3-C5-O6 176°; C3-C5-O6-C7 -73°; C5-O6-C7-O8 -3°; O6-C7-C9-C10 6°, 0.4
- 4: C1-O2-C3-O4 3°; O2-C3-C5-O6 14°; C3-C5-O6-C7 70°; C5-O6-C7-O8 1°; O6-C7-C9-C10 -178°, 2.6

**CN(C)c1cccc(O)c1**

- 1: C1-N2-C4-C5 -19°; C7-C8-O9-H20 0°, 0.0
- 2: C1-N2-C4-C5 -134°; C7-C8-O9-H20 -180°, 3.6

**CN1C[C@H]2NC[C@H]([N+](=O)[O-])C[C@H]2[C@H]1Br**

- 1: C6-C7-N8-O9 108°, 0.0
- 2: C6-C7-N8-O9 -57°, 12.7
- 3: C6-C7-N8-O9 -125°; C3 on C4 axial; N8 on C7 axial; C13 on C12 equatorial, 29.2

**CN1C[C@H]2NC[C@H]([N+](=O)[O-])C[C@@H]2[C@@H]1Br**

- 1: C6-C7-N8-O9 -59°; C3 on C4 equatorial; N8 on C7 equatorial; C13 on C12 equatorial, 0.0
- 2: C6-C7-N8-O9 115°; C3 on C4 equatorial; N8 on C7 equatorial; C13 on C12 equatorial, 0.2